## Reaction energies (calculated, isolated molecules, 298.15 K, ±3 kJ/mol)

reaction: type | reaction enthalpy (kJ/mol) | ΔG (kJ/mol)
CCc1ccc2c(OC(C)=O)c[nH]c2c1 + chlorine, ClCl → CC(=O)Oc1c[nH]c2cc(CCCl)ccc12 + hydrogen chloride, Cl: chlorination of a saturated carbon | -122 | -119
CCc1ccc2c(OC(C)=O)c[nH]c2c1 + chlorine, ClCl → CCc1ccc2c(OC(C)=O)c[nH]c2c1Cl + hydrogen chloride, Cl: chlorination of the aromatic ring | -129 | -126
Fc1nc(Cl)co1 + nitric acid, O[N+](=O)[O-] → O=[N+]([O-])c1oc(F)nc1Cl + water, O: nitration of the aromatic ring with nitric acid | -79 | -74
Fc1nc(Cl)co1 + chlorine, ClCl → Fc1nc(Cl)c(Cl)o1 + hydrogen chloride, Cl: chlorination of the aromatic ring | -100 | -99
CC(=O)OC1CC(=O)NC1=O + chlorine, ClCl → O=C1CC(OC(=O)CCl)C(=O)N1 + hydrogen chloride, Cl: chlorination of a saturated carbon | -93 | -89
CC(=O)OC1CC(=O)NC1=O + water, O → acetic acid, CC(=O)O + O=C1CC(O)C(=O)N1: hydrolysis of the C(=O)-O bond | 5 | -3
CC(=O)OC(C#N)CN(C)C + water, O → CC(=O)OC(CN(C)C)C(N)=O: addition of water to the C≡N bond | -93 | -44
CC(=O)OC(C#N)CN(C)C + methane, C → ethane, CC + CN(C)CC(C#N)OC=O: exchange of groups with methane | 45 | 43
C#Cc1cccc2ncc(CN)c(B(O)O)c12 + nitric acid, O[N+](=O)[O-] → C#Cc1c([N+](=O)[O-])ccc2ncc(CN)c(B(O)O)c12 + water, O: nitration of the aromatic ring with nitric acid | -99 | -95
C#Cc1cccc2ncc(CN)c(B(O)O)c12 + methane, C → C#Cc1cccc2ncc(C)c(B(O)O)c12 + methylamine, CN: exchange of groups with methane | 26 | 10
CC=CC(=O)CN(C)C + hydrogen bromide, Br → CCC(Br)C(=O)CN(C)C: addition of hydrogen bromide to the C=C bond | -59 | -11
CC=CC(=O)CN(C)C + hydrogen, [H][H] → CC=CC(O)CN(C)C: hydrogenation of the C=O bond | -61 | -22